**Computed heats of reaction (isolated molecules, 298.15 K, from a machine-learned potential, ±0.02 eV)**

{"reaction": "C#CCC(=N)O + ClCl (chlorine) -> C#CC(Cl)C(=N)O + Cl (hydrogen chloride)", "reaction_enthalpy_ev": -0.946, "delta_g_ev": -0.926, "log10_k": 15.7}
{"reaction": "C#CCC(=N)O + [H][H] (hydrogen) -> C=CCC(=N)O", "reaction_enthalpy_ev": -1.759, "delta_g_ev": -1.384, "log10_k": 23.4}
{"reaction": "C#CCC(=N)O + C (methane) -> C#CC (propyne) + CC(=N)O", "reaction_enthalpy_ev": 0.042, "delta_g_ev": -0.017, "log10_k": 0.3}
{"reaction": "C#CCC(=N)O + C (methane) -> C#CCC (ethylacetylene) + N=CO", "reaction_enthalpy_ev": 0.333, "delta_g_ev": 0.251, "log10_k": -4.2}
{"reaction": "C#CCC(=N)O + [H][H] (hydrogen) -> C#CCC(N)O", "reaction_enthalpy_ev": -0.615, "delta_g_ev": -0.237, "log10_k": 4.0}
{"reaction": "C#CCC(=N)S + ClCl (chlorine) -> C#CC(Cl)C(=N)S + Cl (hydrogen chloride)", "reaction_enthalpy_ev": -1.019, "delta_g_ev": -1.008, "log10_k": 17.0}
{"reaction": "C#CCC(=N)S + [H][H] (hydrogen) -> C=CCC(=N)S", "reaction_enthalpy_ev": -1.781, "delta_g_ev": -1.401, "log10_k": 23.7}
{"reaction": "C#CCC(=N)S + [H][H] (hydrogen) -> C#CCC(N)S", "reaction_enthalpy_ev": -0.907, "delta_g_ev": -0.521, "log10_k": 8.8}
{"reaction": "C#CCC(=N)S + C (methane) -> C#CC (propyne) + CC(=N)S", "reaction_enthalpy_ev": 0.034, "delta_g_ev": -0.027, "log10_k": 0.5}
{"reaction": "C#CCC(=N)S + C (methane) -> C#CCC (ethylacetylene) + N=CS", "reaction_enthalpy_ev": 0.306, "delta_g_ev": 0.229, "log10_k": -3.9}
{"reaction": "C=C(C)C(=N)CC#CC + [H][H] (hydrogen) -> C=C(C)C(N)CC#CC", "reaction_enthalpy_ev": -0.802, "delta_g_ev": -0.442, "log10_k": 7.5}
{"reaction": "C=C(C)C(=N)CC#CC + Br (hydrogen bromide) -> CC#CCC(=N)C(C)(C)Br", "reaction_enthalpy_ev": -0.675, "delta_g_ev": -0.190, "log10_k": 3.2}
{"reaction": "C=C(C)C(=N)CC#CC + BrBr (bromine) -> CC#CCC(=N)C(C)(Br)CBr", "reaction_enthalpy_ev": -1.125, "delta_g_ev": -0.603, "log10_k": 10.2}
{"reaction": "C=C(C)C(=N)CC#CC + Cl (hydrogen chloride) -> CC#CCC(=N)C(C)CCl", "reaction_enthalpy_ev": -0.427, "delta_g_ev": 0.034, "log10_k": -0.6}
{"reaction": "C=C(C)C(=N)CC#CC + ClCl (chlorine) -> C=C(C)C(=N)C(Cl)C#CC + Cl (hydrogen chloride)", "reaction_enthalpy_ev": -1.037, "delta_g_ev": -1.011, "log10_k": 17.1}
{"reaction": "C=C(C)C(=N)CC#CC + C=CC=C (1,3-butadiene) -> CC#CCC(=N)C1(C)CC=CCC1", "reaction_enthalpy_ev": -1.562, "delta_g_ev": -0.891, "log10_k": 15.1}
{"reaction": "C=C(C)C(=N)CC#CC + O (water) -> CC#CCC(=N)C(C)CO", "reaction_enthalpy_ev": -0.256, "delta_g_ev": 0.248, "log10_k": -4.2}
{"reaction": "C=C(C)C(=N)CC#CC + O (water) -> CC#CCC(=N)C(C)(C)O", "reaction_enthalpy_ev": -0.558, "delta_g_ev": -0.058, "log10_k": 1.0}
{"reaction": "C=C(C)C(=N)COC + ClCl (chlorine) -> C=C(C)C(=N)C(Cl)OC + Cl (hydrogen chloride)", "reaction_enthalpy_ev": -1.294, "delta_g_ev": -1.249, "log10_k": 21.1}
{"reaction": "C=C(C)C(=N)COC + [H][H] (hydrogen) -> COCC(=N)C(C)C", "reaction_enthalpy_ev": -1.133, "delta_g_ev": -0.763, "log10_k": 12.9}
{"reaction": "C=C(C)C(=N)COC + Cl (hydrogen chloride) -> COCC(=N)C(C)CCl", "reaction_enthalpy_ev": -0.498, "delta_g_ev": -0.037, "log10_k": 0.6}
{"reaction": "C=C(C)C(=N)COC + BrBr (bromine) -> COCC(=N)C(C)(Br)CBr", "reaction_enthalpy_ev": -1.117, "delta_g_ev": -0.592, "log10_k": 10.0}
{"reaction": "C=C(C)C(=N)COC + ClCl (chlorine) -> C=C(CCl)C(=N)COC + Cl (hydrogen chloride)", "reaction_enthalpy_ev": -1.139, "delta_g_ev": -1.114, "log10_k": 18.8}
{"reaction": "C=C(C)C(=N)COC + C (methane) -> C=CC(=N)COC + CC (ethane)", "reaction_enthalpy_ev": 0.270, "delta_g_ev": 0.232, "log10_k": -3.9}
{"reaction": "C=C(C)C(=N)COC + Br (hydrogen bromide) -> COCC(=N)C(C)(C)Br", "reaction_enthalpy_ev": -0.683, "delta_g_ev": -0.185, "log10_k": 3.1}
{"reaction": "C=C(C)C(=N)COC + Cl (hydrogen chloride) -> COCC(=N)C(C)(C)Cl", "reaction_enthalpy_ev": -0.606, "delta_g_ev": -0.129, "log10_k": 2.2}